# Bonds broken and formed, calculated (gas phase, 298.15 K, bond dissociation enthalpies in kJ/mol, from a machine-learned potential, ±2 kJ/mol)

N#CCCC(=O)C=CS + ClCl → N#CCC(Cl)C(=O)C=CS + Cl
Broken: C-H in N#CCCC(=O)C=CS 390.0, Cl-Cl in ClCl 242.0
Formed: C-Cl in N#CCC(Cl)C(=O)C=CS 307.4, H-Cl in Cl 431.1
ΔH = 632.0 - 738.5 = -106.5 kJ/mol

CC(C=O)CCF + BrBr → FCCBr + CC(Br)C=O
Broken: C-C in CC(C=O)CCF 334.3, Br-Br in BrBr 192.5
Formed: C-Br in FCCBr 292.8, C-Br in CC(Br)C=O 249.5
ΔH = 526.8 - 542.3 = -15.5 kJ/mol

C=CCC(=O)CC(O)[N+](=O)[O-] + Cl → C=CCC(=O)Cl + CC(O)[N+](=O)[O-]
Broken: C-C in C=CCC(=O)CC(O)[N+](=O)[O-] 357.2, Cl-H in Cl 431.1
Formed: C-Cl in C=CCC(=O)Cl 352.3, C-H in CC(O)[N+](=O)[O-] 433.8
ΔH = 788.3 - 786.1 = 2.2 kJ/mol

NC(=O)c1ccc2ccc(C(=O)O)nc2c1 + ClCl → O=C(O)c1ccc2ccc(Cl)cc2n1 + NC(=O)Cl
Broken: C-C in NC(=O)c1ccc2ccc(C(=O)O)nc2c1 420.6, Cl-Cl in ClCl 242.0
Formed: C-Cl in O=C(O)c1ccc2ccc(Cl)cc2n1 403.9, C-Cl in NC(=O)Cl 353.2
ΔH = 662.6 - 757.1 = -94.5 kJ/mol

CC(=O)CC1NC1[SiH3] + Cl → [SiH3]C1NC1Cl + CC(C)=O
Broken: C-C in CC(=O)CC1NC1[SiH3] 379.5, Cl-H in Cl 431.1
Formed: C-Cl in [SiH3]C1NC1Cl 372.1, C-H in CC(C)=O 403.2
ΔH = 810.6 - 775.3 = 35.3 kJ/mol